**Reaction energies, computed (gas phase, 298.15 K, ±0.02 to 0.05 eV)**

reaction: heat of reaction (eV)
ON=Cc1cc(O)[nH]n1 + O[N+](=O)[O-] ⇌ O=[N+]([O-])c1c(C=NO)n[nH]c1O + O: -1.281
ON=Cc1cc(O)[nH]n1 + ClCl ⇌ ON=Cc1n[nH]c(O)c1Cl + Cl: -1.096
ON=Cc1cc(O)[nH]n1 + C ⇌ C=NO + Cc1cc(O)[nH]n1: 0.349
ON=Cc1cc(O)[nH]n1 + [H][H] ⇌ ONCc1cc(O)[nH]n1: -0.494
CC(=O)NC1CCCN1 + ClCl ⇌ O=C(CCl)NC1CCCN1 + Cl: -1.177
CC(=O)NC1CCCN1 + ClCl ⇌ CC(=O)NC1NCCC1Cl + Cl: -1.349
CC(=O)NC1CCCN1 + C ⇌ CC + O=CNC1CCCN1: 0.381
CC(=O)NC1CCCN1 + O ⇌ CC(=O)O + NC1CCCN1: 0.278
O=C(O)c1nnnc2c1CCC(C(=O)Cl)C(F)C2CCO + C ⇌ CC1c2nnnc(C(=O)O)c2CCC(C(=O)Cl)C1F + CCO: 0.201
O=C(O)c1nnnc2c1CCC(C(=O)Cl)C(F)C2CCO ⇌ C=CC1c2nnnc(C(=O)O)c2CCC(C(=O)Cl)C1F + O: 0.442
O=C(O)c1nnnc2c1CCC(C(=O)Cl)C(F)C2CCO + CN ⇌ CNC(=O)c1nnnc2c1CCC(C(=O)Cl)C(F)C2CCO + O: -0.435
O=C(O)c1nnnc2c1CCC(C(=O)Cl)C(F)C2CCO + ClCl ⇌ O=C(O)c1nnnc2c1CCC(C(=O)Cl)C(F)C2(Cl)CCO + Cl: -0.958
O=C(O)CC(=O)c1cccc(Cl)c1 + ClCl ⇌ O=C(O)CC(=O)c1ccc(Cl)c(Cl)c1 + Cl: -1.163
O=C(O)CC(=O)c1cccc(Cl)c1 + O[N+](=O)[O-] ⇌ O=C(O)CC(=O)c1ccc([N+](=O)[O-])c(Cl)c1 + O: -0.945
O=C(O)CC(=O)c1cccc(Cl)c1 + O ⇌ O=C(O)CC(O)(O)c1cccc(Cl)c1: -0.352
O=C(O)CC(=O)c1cccc(Cl)c1 + CN ⇌ CN=C(CC(=O)O)c1cccc(Cl)c1 + O: -0.040
O=S(=O)(CF)NCBr + N ⇌ NCNS(=O)(=O)CF + Br: 0.058
O=S(=O)(CF)NCBr + Cl ⇌ O=S(=O)(CF)NCCl + Br: 0.079
O=S(=O)(CF)NCBr + ClCl ⇌ O=S(=O)(NCBr)C(F)Cl + Cl: -1.109
O=S(=O)(CF)NCBr + ClCl ⇌ O=S(=O)(CF)NC(Cl)Br + Cl: -1.020
CC1CCNCN1C + ClCl ⇌ CC1C(Cl)CNCN1C + Cl: -1.462
CC1CCNCN1C + ClCl ⇌ CC1CC(Cl)NCN1C + Cl: -1.469
O=C(O)C(O)C(=O)Cc1ccc(F)cc1 + O[N+](=O)[O-] ⇌ O=C(O)C(O)C(=O)Cc1ccc(F)c([N+](=O)[O-])c1 + O: -0.938
O=C(O)C(O)C(=O)Cc1ccc(F)cc1 + O ⇌ O=C(O)C(O)C(O)(O)Cc1ccc(F)cc1: -0.246
O=C(O)C(O)C(=O)Cc1ccc(F)cc1 + CN ⇌ CNC(=O)C(O)C(=O)Cc1ccc(F)cc1 + O: -0.441
O=C(O)C(O)C(=O)Cc1ccc(F)cc1 + ClCl ⇌ O=C(O)C(O)C(=O)Cc1ccc(F)c(Cl)c1 + Cl: -1.140